Relaxed molecules: calculated positions (Å); atoms in the order of the SMILES, hydrogens last

O=C1NC(=O)[C@@H]([SiH3])[C@@H]1O:

Bonds of each atom but hydrogen, with their lengths:
O1: C2 1.206
C2: O1 1.206, N3 1.375, C8 1.529
N3: C2 1.375, C4 1.391, H10 1.007
C4: N3 1.391, O5 1.205, C6 1.513
O5: C4 1.205
C6: C4 1.513, Si7 1.887, C8 1.528, H11 1.093
Si7: C6 1.887, H12 1.469, H13 1.476, H14 1.473
C8: C2 1.529, C6 1.528, O9 1.406, H15 1.097
O9: C8 1.406, H16 0.963

Angles: O1–C2–N3 127°, O1–C2–C8 126°, N3–C2–C8 107°, C2–N3–C4 114°, N3–C4–O5 124°, N3–C4–C6 108°, O5–C4–C6 128°, C4–C6–Si7 112°, C4–C6–C8 105°, Si7–C6–C8 115°, C2–C8–C6 105°, C2–C8–O9 111°, C6–C8–O9 111°

C6 [C@@H]: H11, Si7, C8 clockwise seen from C4

16
O=C1NC(=O)[C@@H]([SiH3])[C@@H]1O
O 1.512 -1.362 -2.166
C 0.703 -0.877 -1.415
N -0.659 -1.064 -1.434
C -1.356 -0.243 -0.553
O -2.556 -0.223 -0.448
C -0.344 0.580 0.213
Si -0.620 0.462 2.076
C 1.019 0.084 -0.269
O 1.815 1.151 -0.722
H -1.126 -1.666 -2.093
H -0.469 1.622 -0.092
H -1.933 1.010 2.443
H -0.530 -0.962 2.453
H 0.460 1.214 2.738
H 1.546 -0.494 0.500
H 2.538 0.771 -1.233

OCC/C=C\C=C/OC(F)(F)F:

Bonds of each atom but hydrogen, with their lengths:
O1: C2 1.415, H13 0.961
C2: O1 1.415, C3 1.526, H14 1.095, H15 1.088
C3: C2 1.526, C4 1.497, H16 1.089, H17 1.091
C4: C3 1.497, C5 1.344, H18 1.084
C5: C4 1.344, C6 1.452, H19 1.082
C6: C5 1.452, C7 1.334, H20 1.080
C7: C6 1.334, O8 1.387, H21 1.078
O8: C7 1.387, C9 1.347
C9: O8 1.347, F10 1.316, F11 1.333, F12 1.335
F10: C9 1.316
F11: C9 1.333
F12: C9 1.335

Angles: O1–C2–C3 112°, C2–C3–C4 111°, C3–C4–C5 126°, C4–C5–C6 125°, C5–C6–C7 124°, C6–C7–O8 120°, C7–O8–C9 116°, O8–C9–F10 108°, O8–C9–F11 112°, O8–C9–F12 112°, F10–C9–F11 109°, F10–C9–F12 109°, F11–C9–F12 107°

C4=C5 Z: C3 and C6 on the same side
C6=C7 Z: C5 and O8 on the same side

21
OCC/C=C\C=C/OC(F)(F)F
O 1.438 -2.405 0.718
C 2.274 -2.253 -0.413
C 1.694 -1.269 -1.425
C 1.614 0.111 -0.851
C 0.535 0.678 -0.284
C -0.771 0.054 -0.164
C -1.833 0.643 0.387
O -1.724 1.929 0.894
C -2.869 2.482 1.337
F -2.592 3.690 1.781
F -3.786 2.579 0.374
F -3.419 1.777 2.328
H 1.316 -1.536 1.109
H 3.278 -1.933 -0.115
H 2.356 -3.242 -0.860
H 0.714 -1.629 -1.736
H 2.335 -1.261 -2.308
H 2.533 0.686 -0.859
H 0.627 1.680 0.113
H -0.917 -0.957 -0.514
H -2.801 0.178 0.486

CSCSC(=O)Cc1ccc(C#N)cc1:

Bonds of each atom but hydrogen, with their lengths:
C1: S2 1.799, H16 1.088, H17 1.087, H18 1.089
S2: C1 1.799, C3 1.795
C3: S2 1.795, S4 1.809, H19 1.087, H20 1.089
S4: C3 1.809, C5 1.771
C5: S4 1.771, O6 1.206, C7 1.519
O6: C5 1.206
C7: C5 1.519, C8 1.507, H21 1.089, H22 1.089
C8: C7 1.507, C9 1.395, C15 1.394
C9: C8 1.395, C10 1.386, H23 1.081
C10: C9 1.386, C11 1.397, H24 1.081
C11: C10 1.397, C12 1.435, C14 1.395
C12: C11 1.435, N13 1.158
N13: C12 1.158
C14: C11 1.395, C15 1.388, H25 1.079
C15: C8 1.394, C14 1.388, H26 1.082

Angles: C1–S2–C3 100°, S2–C3–S4 114°, C3–S4–C5 100°, S4–C5–O6 125°, S4–C5–C7 113°, O6–C5–C7 123°, C5–C7–C8 108°, C7–C8–C9 120°, C7–C8–C15 121°, C9–C8–C15 119°, C8–C9–C10 121°, C9–C10–C11 120°, C10–C11–C12 120°, C10–C11–C14 120°, C12–C11–C14 120°, C11–C12–N13 180°, C11–C14–C15 120°, C8–C15–C14 121°

26
CSCSC(=O)Cc1ccc(C#N)cc1
C 0.369 -1.355 2.147
S 1.961 -1.213 2.973
C 2.219 0.558 2.832
S 2.399 1.146 1.131
C 0.776 1.805 0.870
O -0.056 1.938 1.733
C 0.500 2.109 -0.592
C -0.235 0.929 -1.174
C -1.600 0.773 -0.934
C -2.273 -0.347 -1.396
C -1.577 -1.330 -2.103
C -2.269 -2.494 -2.578
N -2.827 -3.434 -2.959
C -0.212 -1.183 -2.349
C 0.452 -0.057 -1.881
H -0.381 -0.741 2.641
H 0.083 -2.402 2.207
H 0.452 -1.071 1.099
H 3.141 0.788 3.360
H 1.394 1.118 3.269
H 1.433 2.286 -1.126
H -0.115 3.007 -0.630
H -2.133 1.528 -0.373
H -3.331 -0.470 -1.211
H 0.319 -1.946 -2.897
H 1.513 0.052 -2.060

O=C(O)Cc1ccnc(Br)n1:

Bonds of each atom but hydrogen, with their lengths:
O1: C2 1.201
C2: O1 1.201, O3 1.346, C4 1.509
O3: C2 1.346, H12 0.966
C4: C2 1.509, C5 1.499, H13 1.087, H14 1.092
C5: C4 1.499, C6 1.392, N11 1.335
C6: C5 1.392, C7 1.383, H15 1.078
C7: C6 1.383, N8 1.338, H16 1.082
N8: C7 1.338, C9 1.320
C9: N8 1.320, Br10 1.887, N11 1.327
Br10: C9 1.887
N11: C5 1.335, C9 1.327

Angles: O1–C2–O3 123°, O1–C2–C4 126°, O3–C2–C4 111°, C2–C4–C5 113°, C4–C5–C6 122°, C4–C5–N11 116°, C6–C5–N11 121°, C5–C6–C7 117°, C6–C7–N8 123°, C7–N8–C9 115°, N8–C9–Br10 116°, N8–C9–N11 129°, Br10–C9–N11 115°, C5–N11–C9 116°

16
O=C(O)Cc1ccnc(Br)n1
O -1.353 -1.991 -0.257
C -1.636 -1.070 -0.974
O -2.549 -1.157 -1.959
C -1.065 0.325 -0.901
C 0.152 0.415 -0.031
C 0.114 0.137 1.332
C 1.303 0.259 2.027
N 2.448 0.625 1.439
C 2.356 0.857 0.143
Br 3.953 1.368 -0.722
N 1.285 0.778 -0.637
H -2.887 -2.062 -1.941
H -0.823 0.665 -1.905
H -1.859 0.971 -0.520
H -0.796 -0.176 1.818
H 1.358 0.056 3.088

C=C[C@@H](O/C=C/C)c1ccccc1:

Bonds of each atom but hydrogen, with their lengths:
C1: C2 1.331, H14 1.080, H15 1.080
C2: C1 1.331, C3 1.504, H16 1.083
C3: C2 1.504, O4 1.425, C8 1.508, H17 1.097
O4: C3 1.425, C5 1.363
C5: O4 1.363, C6 1.334, H18 1.083
C6: C5 1.334, C7 1.498, H19 1.081
C7: C6 1.498, H20 1.090, H21 1.090, H22 1.088
C8: C3 1.508, C9 1.392, C13 1.391
C9: C8 1.392, C10 1.390, H23 1.080
C10: C9 1.390, C11 1.392, H24 1.081
C11: C10 1.392, C12 1.390, H25 1.080
C12: C11 1.390, C13 1.392, H26 1.080
C13: C8 1.391, C12 1.392, H27 1.082

Angles: C1–C2–C3 125°, C2–C3–O4 105°, C2–C3–C8 114°, O4–C3–C8 112°, C3–O4–C5 117°, O4–C5–C6 129°, C5–C6–C7 122°, C3–C8–C9 120°, C3–C8–C13 120°, C9–C8–C13 119°, C8–C9–C10 120°, C9–C10–C11 120°, C10–C11–C12 120°, C11–C12–C13 120°, C8–C13–C12 120°

C3 [C@@H]: H17, O4, C8 clockwise seen from C2
C5=C6 E: O4 and C7 on opposite sides

27
C=C[C@@H](O/C=C/C)c1ccccc1
C 0.245 -1.770 2.848
C 1.110 -1.631 1.846
C 0.947 -0.697 0.679
O 1.203 -1.493 -0.475
C 1.475 -0.832 -1.635
C 1.479 0.482 -1.863
C 1.823 1.042 -3.209
C -0.402 -0.025 0.628
C -1.490 -0.669 0.045
C -2.740 -0.062 0.039
C -2.915 1.189 0.625
C -1.832 1.833 1.212
C -0.579 1.226 1.211
H -0.678 -1.210 2.886
H 0.450 -2.455 3.658
H 2.026 -2.209 1.829
H 1.725 0.074 0.741
H 1.709 -1.542 -2.418
H 1.212 1.181 -1.083
H 2.692 1.698 -3.155
H 0.999 1.631 -3.612
H 2.046 0.247 -3.918
H -1.348 -1.639 -0.409
H -3.579 -0.564 -0.422
H -3.887 1.660 0.619
H -1.959 2.805 1.666
H 0.266 1.729 1.663

CC#C[C@@](N)(C#N)CC:

Bonds of each atom but hydrogen, with their lengths:
C1: C2 1.459, H10 1.087, H11 1.088, H12 1.087
C2: C1 1.459, C3 1.204
C3: C2 1.204, C4 1.469
C4: C3 1.469, N5 1.462, C6 1.489, C8 1.538
N5: C4 1.462, H13 1.012, H14 1.012
C6: C4 1.489, N7 1.157
N7: C6 1.157
C8: C4 1.538, C9 1.519, H15 1.089, H16 1.092
C9: C8 1.519, H17 1.089, H18 1.087, H19 1.089

Angles: C1–C2–C3 180°, C2–C3–C4 180°, C3–C4–N5 109°, C3–C4–C6 108°, C3–C4–C8 111°, N5–C4–C6 112°, N5–C4–C8 108°, C6–C4–C8 109°, C4–C6–N7 177°, C4–C8–C9 114°

19
CC#C[C@@](N)(C#N)CC
C 1.938 -2.599 -0.845
C 1.298 -1.342 -0.472
C 0.770 -0.305 -0.162
C 0.127 0.959 0.222
N 1.014 1.690 1.126
C -0.155 1.739 -1.015
N -0.385 2.398 -1.938
C -1.202 0.703 0.953
C -2.234 -0.035 0.117
H 2.681 -2.884 -0.104
H 1.202 -3.397 -0.915
H 2.432 -2.504 -1.809
H 1.918 1.821 0.691
H 0.627 2.607 1.310
H -0.946 0.142 1.850
H -1.591 1.674 1.267
H -1.856 -1.008 -0.194
H -3.142 -0.191 0.694
H -2.496 0.531 -0.776

CO/C(Cc1ccc([N+](=O)[O-])cc1)=N\CC1CC1:

Bonds of each atom but hydrogen, with their lengths:
C1: O2 1.423, H19 1.089, H20 1.090, H21 1.084
O2: C1 1.423, C3 1.359
C3: O2 1.359, C4 1.504, N14 1.267
C4: C3 1.504, C5 1.512, H22 1.089, H23 1.089
C5: C4 1.512, C6 1.395, C13 1.395
C6: C5 1.395, C7 1.388, H24 1.082
C7: C6 1.388, C8 1.386, H25 1.078
C8: C7 1.386, N9 1.467, C12 1.386
N9: C8 1.467, O10 1.222, O11 1.222
O10: N9 1.222
O11: N9 1.222
C12: C8 1.386, C13 1.387, H26 1.078
C13: C5 1.395, C12 1.387, H27 1.082
N14: C3 1.267, C15 1.456
C15: N14 1.456, C16 1.508, H28 1.094, H29 1.094
C16: C15 1.508, C17 1.498, C18 1.499, H30 1.083
C17: C16 1.498, C18 1.506, H31 1.079, H32 1.079
C18: C16 1.499, C17 1.506, H33 1.080, H34 1.080

Angles: C1–O2–C3 120°, O2–C3–C4 119°, O2–C3–N14 121°, C4–C3–N14 120°, C3–C4–C5 112°, C4–C5–C6 121°, C4–C5–C13 120°, C6–C5–C13 119°, C5–C6–C7 121°, C6–C7–C8 118°, C7–C8–N9 119°, C7–C8–C12 122°, N9–C8–C12 119°, C8–N9–O10 118°, C8–N9–O11 118°, O10–N9–O11 125°, C8–C12–C13 119°, C5–C13–C12 121°, C3–N14–C15 117°, N14–C15–C16 111°, C15–C16–C17 121°, C15–C16–C18 120°, C17–C16–C18 60°, C16–C17–C18 60°, C16–C18–C17 60°

C3=N14 Z: O2 and C15 on the same side

34
CO/C(Cc1ccc([N+](=O)[O-])cc1)=N\CC1CC1
C -1.723 -1.933 1.591
O -1.932 -0.732 0.856
C -1.007 0.262 0.920
C 0.312 0.001 1.594
C 1.235 -0.846 0.747
C 1.986 -1.873 1.320
C 2.853 -2.638 0.552
C 2.956 -2.357 -0.801
N 3.866 -3.163 -1.623
O 4.464 -4.078 -1.076
O 3.970 -2.870 -2.805
C 2.228 -1.343 -1.403
C 1.364 -0.592 -0.619
N -1.222 1.379 0.363
C -2.492 1.549 -0.328
C -2.578 2.908 -0.975
C -1.977 4.108 -0.310
C -1.357 3.548 -1.563
H -0.792 -2.421 1.305
H -1.730 -1.743 2.664
H -2.557 -2.578 1.338
H 0.177 -0.466 2.568
H 0.763 0.979 1.754
H 1.892 -2.078 2.378
H 3.438 -3.437 0.978
H 2.342 -1.159 -2.459
H 0.782 0.203 -1.066
H -2.609 0.769 -1.086
H -3.317 1.421 0.379
H -3.505 3.074 -1.509
H -2.506 5.046 -0.377
H -1.440 3.935 0.610
H -1.465 4.107 -2.481
H -0.422 3.022 -1.441

Cc1ccc(BCCO)cc1:

Bonds of each atom but hydrogen, with their lengths:
C1: C2 1.501, H12 1.088, H13 1.088, H14 1.091
C2: C1 1.501, C3 1.399, C11 1.394
C3: C2 1.399, C4 1.385, H15 1.082
C4: C3 1.385, C5 1.404, H16 1.083
C5: C4 1.404, B6 1.543, C10 1.402
B6: C5 1.543, C7 1.567, H17 1.199
C7: B6 1.567, C8 1.510, H18 1.095, H19 1.096
C8: C7 1.510, O9 1.425, H20 1.094, H21 1.095
O9: C8 1.425, H22 0.958
C10: C5 1.402, C11 1.389, H23 1.083
C11: C2 1.394, C10 1.389, H24 1.083

Angles: C1–C2–C3 121°, C1–C2–C11 121°, C3–C2–C11 119°, C2–C3–C4 121°, C3–C4–C5 121°, C4–C5–B6 123°, C4–C5–C10 117°, B6–C5–C10 120°, C5–B6–C7 123°, B6–C7–C8 115°, C7–C8–O9 109°, C5–C10–C11 122°, C2–C11–C10 121°

24
Cc1ccc(BCCO)cc1
C -2.861 3.174 -0.829
C -1.770 2.188 -0.528
C -1.992 0.814 -0.666
C -0.996 -0.097 -0.356
C 0.264 0.321 0.102
B 1.392 -0.672 0.451
C 1.227 -2.225 0.323
C 2.444 -3.029 0.715
O 2.149 -4.412 0.543
C 0.473 1.702 0.229
C -0.523 2.620 -0.080
H -2.450 4.129 -1.149
H -3.523 2.803 -1.609
H -3.467 3.356 0.060
H -2.954 0.467 -1.020
H -1.195 -1.155 -0.472
H 2.432 -0.212 0.832
H 0.372 -2.553 0.924
H 0.952 -2.473 -0.709
H 3.297 -2.741 0.093
H 2.708 -2.822 1.757
H 2.922 -4.920 0.792
H 1.436 2.055 0.576
H -0.334 3.681 0.024